Bond dissociation enthalpies, calculated (gas phase, 298.15 K, ±2 kJ/mol)

CCc1cccc2cc(-c3ccccc3)[nH]c12:

| bond | radicals formed | bond dissociation enthalpy (kJ/mol) |
| --- | --- | --- |
| C-C | methyl radical ([CH3]) + [CH2]c1cccc2cc(-c3ccccc3)[nH]c12 | 320.3 |
| C-C | ethyl radical ([CH2]C) + [c]1cccc2cc(-c3ccccc3)[nH]c12 | 433.2 |
| C-C | CCc1cccc2c[c][nH]c12 + phenyl radical ([c]1ccccc1) | 528.3 |
| C-H | [CH2]Cc1cccc2cc(-c3ccccc3)[nH]c12 + hydrogen atom ([H]) | 421.9 |
| C-H | C[CH]c1cccc2cc(-c3ccccc3)[nH]c12 + hydrogen atom ([H]) | 363.0 |
| C-H | CCc1[c]ccc2cc(-c3ccccc3)[nH]c12 + hydrogen atom ([H]) | 472.4 |
| C-H | CCc1c[c]cc2cc(-c3ccccc3)[nH]c12 + hydrogen atom ([H]) | 472.2 |
| C-H | CCc1cc[c]c2cc(-c3ccccc3)[nH]c12 + hydrogen atom ([H]) | 474.0 |
| C-H | CCc1cccc2[c]c(-c3ccccc3)[nH]c12 + hydrogen atom ([H]) | 499.7 |
| C-H | CCc1cccc2cc(-c3[c]cccc3)[nH]c12 + hydrogen atom ([H]) | 466.6 |
| C-H | CCc1cccc2cc(-c3c[c]ccc3)[nH]c12 + hydrogen atom ([H]) | 471.2 |
| C-H | CCc1cccc2cc(-c3cc[c]cc3)[nH]c12 + hydrogen atom ([H]) | 473.0 |
| N-H | CCc1cccc2c1[N]C(c1ccccc1)=C2 + hydrogen atom ([H]) | 374.4 |

CCc1cccc2cc(Br)[nH]c12:

| bond | radicals formed | bond dissociation enthalpy (kJ/mol) |
| --- | --- | --- |
| C-C | methyl radical ([CH3]) + [CH2]c1cccc2cc(Br)[nH]c12 | 321.0 |
| C-C | ethyl radical ([CH2]C) + Brc1cc2ccc[c]c2[nH]1 | 434.2 |
| C-Br | CCc1cccc2c[c][nH]c12 + bromine atom ([Br]) | 363.3 |
| C-H | [CH2]Cc1cccc2cc(Br)[nH]c12 + hydrogen atom ([H]) | 421.7 |
| C-H | C[CH]c1cccc2cc(Br)[nH]c12 + hydrogen atom ([H]) | 363.6 |
| C-H | CCc1[c]ccc2cc(Br)[nH]c12 + hydrogen atom ([H]) | 472.7 |
| C-H | CCc1c[c]cc2cc(Br)[nH]c12 + hydrogen atom ([H]) | 472.6 |
| C-H | CCc1cc[c]c2cc(Br)[nH]c12 + hydrogen atom ([H]) | 474.9 |
| C-H | CCc1cccc2[c]c(Br)[nH]c12 + hydrogen atom ([H]) | 505.9 |
| N-H | CCc1cccc2c1[N]C(Br)=C2 + hydrogen atom ([H]) | 371.5 |

CCc1cccc2cc(C#N)[nH]c12:

| bond | radicals formed | bond dissociation enthalpy (kJ/mol) |
| --- | --- | --- |
| C-C | methyl radical ([CH3]) + [CH2]c1cccc2cc(C#N)[nH]c12 | 321.0 |
| C-C | ethyl radical ([CH2]C) + N#Cc1cc2ccc[c]c2[nH]1 | 436.0 |
| C-C | CCc1cccc2c[c][nH]c12 + [C]#N | 585.3 |
| C-H | [CH2]Cc1cccc2cc(C#N)[nH]c12 + hydrogen atom ([H]) | 421.8 |
| C-H | C[CH]c1cccc2cc(C#N)[nH]c12 + hydrogen atom ([H]) | 362.4 |
| C-H | CCc1[c]ccc2cc(C#N)[nH]c12 + hydrogen atom ([H]) | 472.9 |
| C-H | CCc1c[c]cc2cc(C#N)[nH]c12 + hydrogen atom ([H]) | 473.6 |
| C-H | CCc1cc[c]c2cc(C#N)[nH]c12 + hydrogen atom ([H]) | 476.1 |
| C-H | CCc1cccc2[c]c(C#N)[nH]c12 + hydrogen atom ([H]) | 505.6 |
| N-H | CCc1cccc2c1[N]C(C#N)=C2 + hydrogen atom ([H]) | 386.6 |

CCc1cccc2cc(C(C)=O)[nH]c12:

| bond | radicals formed | bond dissociation enthalpy (kJ/mol) |
| --- | --- | --- |
| C-C | methyl radical ([CH3]) + [CH2]c1cccc2cc(C(C)=O)[nH]c12 | 320.1 |
| C-C | ethyl radical ([CH2]C) + CC(=O)c1cc2ccc[c]c2[nH]1 | 435.4 |
| C-C | CCc1cccc2c[c][nH]c12 + acetyl radical (C[C]=O) | 457.0 |
| C-C | CCc1cccc2cc([C]=O)[nH]c12 + methyl radical ([CH3]) | 367.2 |
| C-H | [CH2]Cc1cccc2cc(C(C)=O)[nH]c12 + hydrogen atom ([H]) | 422.9 |
| C-H | C[CH]c1cccc2cc(C(C)=O)[nH]c12 + hydrogen atom ([H]) | 361.8 |
| C-H | CCc1[c]ccc2cc(C(C)=O)[nH]c12 + hydrogen atom ([H]) | 471.8 |
| C-H | CCc1c[c]cc2cc(C(C)=O)[nH]c12 + hydrogen atom ([H]) | 472.9 |
| C-H | CCc1cc[c]c2cc(C(C)=O)[nH]c12 + hydrogen atom ([H]) | 474.6 |
| C-H | CCc1cccc2[c]c(C(C)=O)[nH]c12 + hydrogen atom ([H]) | 500.2 |
| C-H | [CH2]C(=O)c1cc2cccc(CC)c2[nH]1 + hydrogen atom ([H]) | 401.8 |
| N-H | CCc1cccc2c1[N]C(C(C)=O)=C2 + hydrogen atom ([H]) | 393.1 |

CCc1cccc2cc(C(C)C)[nH]c12:

| bond | radicals formed | bond dissociation enthalpy (kJ/mol) |
| --- | --- | --- |
| C-C | methyl radical ([CH3]) + [CH2]c1cccc2cc(C(C)C)[nH]c12 | 320.7 |
| C-C | ethyl radical ([CH2]C) + CC(C)c1cc2ccc[c]c2[nH]1 | 431.9 |
| C-C | CCc1cccc2c[c][nH]c12 + isopropyl radical (C[CH]C) | 455.4 |
| C-C | C[CH]c1cc2cccc(CC)c2[nH]1 + methyl radical ([CH3]) | 309.8 |
| C-H | [CH2]Cc1cccc2cc(C(C)C)[nH]c12 + hydrogen atom ([H]) | 421.9 |
| C-H | C[CH]c1cccc2cc(C(C)C)[nH]c12 + hydrogen atom ([H]) | 363.0 |
| C-H | CCc1[c]ccc2cc(C(C)C)[nH]c12 + hydrogen atom ([H]) | 472.1 |
| C-H | CCc1c[c]cc2cc(C(C)C)[nH]c12 + hydrogen atom ([H]) | 472.0 |
| C-H | CCc1cc[c]c2cc(C(C)C)[nH]c12 + hydrogen atom ([H]) | 473.2 |
| C-H | CCc1cccc2[c]c(C(C)C)[nH]c12 + hydrogen atom ([H]) | 499.5 |
| C-H | CCc1cccc2cc([C](C)C)[nH]c12 + hydrogen atom ([H]) | 349.1 |
| C-H | [CH2]C(C)c1cc2cccc(CC)c2[nH]1 + hydrogen atom ([H]) | 424.9 |
| N-H | CCc1cccc2c1[N]C(C(C)C)=C2 + hydrogen atom ([H]) | 376.8 |

CCc1cccc2cc(CN)[nH]c12:

| bond | radicals formed | bond dissociation enthalpy (kJ/mol) |
| --- | --- | --- |
| C-C | methyl radical ([CH3]) + [CH2]c1cccc2cc(CN)[nH]c12 | 319.9 |
| C-C | ethyl radical ([CH2]C) + NCc1cc2ccc[c]c2[nH]1 | 432.5 |
| C-C | CCc1cccc2c[c][nH]c12 + [CH2]N | 438.2 |
| C-N | [CH2]c1cc2cccc(CC)c2[nH]1 + amino radical ([NH2]) | 300.7 |
| C-H | [CH2]Cc1cccc2cc(CN)[nH]c12 + hydrogen atom ([H]) | 422.1 |
| C-H | C[CH]c1cccc2cc(CN)[nH]c12 + hydrogen atom ([H]) | 362.9 |
| C-H | CCc1[c]ccc2cc(CN)[nH]c12 + hydrogen atom ([H]) | 472.0 |
| C-H | CCc1c[c]cc2cc(CN)[nH]c12 + hydrogen atom ([H]) | 471.8 |
| C-H | CCc1cc[c]c2cc(CN)[nH]c12 + hydrogen atom ([H]) | 473.0 |
| C-H | CCc1cccc2[c]c(CN)[nH]c12 + hydrogen atom ([H]) | 500.5 |
| C-H | CCc1cccc2cc([CH]N)[nH]c12 + hydrogen atom ([H]) | 341.7 |
| N-H | CCc1cccc2cc(C[NH])[nH]c12 + hydrogen atom ([H]) | 420.3 |
| N-H | CCc1cccc2c1[N]C(CN)=C2 + hydrogen atom ([H]) | 383.5 |

CCc1cccc2cc(F)[nH]c12:

| bond | radicals formed | bond dissociation enthalpy (kJ/mol) |
| --- | --- | --- |
| C-C | methyl radical ([CH3]) + [CH2]c1cccc2cc(F)[nH]c12 | 321.3 |
| C-C | ethyl radical ([CH2]C) + Fc1cc2ccc[c]c2[nH]1 | 433.5 |
| C-F | CCc1cccc2c[c][nH]c12 + fluorine atom ([F]) | 542.9 |
| C-H | [CH2]Cc1cccc2cc(F)[nH]c12 + hydrogen atom ([H]) | 421.4 |
| C-H | C[CH]c1cccc2cc(F)[nH]c12 + hydrogen atom ([H]) | 364.0 |
| C-H | CCc1[c]ccc2cc(F)[nH]c12 + hydrogen atom ([H]) | 473.0 |
| C-H | CCc1c[c]cc2cc(F)[nH]c12 + hydrogen atom ([H]) | 472.4 |
| C-H | CCc1cc[c]c2cc(F)[nH]c12 + hydrogen atom ([H]) | 474.8 |
| C-H | CCc1cccc2[c]c(F)[nH]c12 + hydrogen atom ([H]) | 508.7 |
| N-H | CCc1cccc2c1[N]C(F)=C2 + hydrogen atom ([H]) | 356.0 |

CCc1cccc2cc(SC)[nH]c12:

| bond | radicals formed | bond dissociation enthalpy (kJ/mol) |
| --- | --- | --- |
| C-C | methyl radical ([CH3]) + [CH2]c1cccc2cc(SC)[nH]c12 | 320.1 |
| C-C | ethyl radical ([CH2]C) + CSc1cc2ccc[c]c2[nH]1 | 433.5 |
| C-S | CCc1cccc2c[c][nH]c12 + C[S] | 391.0 |
| C-S | CCc1cccc2cc([S])[nH]c12 + methyl radical ([CH3]) | 245.0 |
| C-H | [CH2]Cc1cccc2cc(SC)[nH]c12 + hydrogen atom ([H]) | 421.8 |
| C-H | C[CH]c1cccc2cc(SC)[nH]c12 + hydrogen atom ([H]) | 362.6 |
| C-H | CCc1[c]ccc2cc(SC)[nH]c12 + hydrogen atom ([H]) | 472.2 |
| C-H | CCc1c[c]cc2cc(SC)[nH]c12 + hydrogen atom ([H]) | 472.5 |
| C-H | CCc1cc[c]c2cc(SC)[nH]c12 + hydrogen atom ([H]) | 474.3 |
| C-H | CCc1cccc2[c]c(SC)[nH]c12 + hydrogen atom ([H]) | 502.6 |
| C-H | [CH2]Sc1cc2cccc(CC)c2[nH]1 + hydrogen atom ([H]) | 395.6 |
| N-H | CCc1cccc2c1[N]C(SC)=C2 + hydrogen atom ([H]) | 373.8 |